Geometry (calculated, isolated molecules, Å, at the energy minimum):

25
C6H14BNO3
H -0.795 -0.104 1.865
H -1.827 -1.210 -0.805
H 1.367 2.291 -0.012
H 1.721 -0.028 -1.009
C -0.267 0.252 0.977
C 0.824 -0.622 -1.174
H -0.643 3.216 -2.482
H 0.161 -0.069 -1.841
B -0.375 2.223 -0.848
C 0.130 -0.987 0.137
C -1.144 -1.774 -0.171
H 1.116 -1.537 -1.691
H -1.668 -2.048 0.745
O 0.908 2.669 -0.771
H -0.884 -2.692 -0.699
N 0.966 0.924 1.461
C -1.086 1.321 0.246
H -1.969 0.857 -0.191
C 1.058 -1.871 0.973
H -1.473 2.014 1.003
H 0.616 -2.097 1.944
O 1.138 0.851 2.654
O -1.136 2.627 -1.906
H 2.023 -1.394 1.144
H 1.238 -2.812 0.453

Structure: CC(C)(C)[C@H](CB(O)O)N=O

22
C7H12N2O
C -0.753 -0.501 2.581
H 2.096 1.355 0.251
H -0.496 2.311 -0.903
H -0.608 1.165 -2.243
C 0.017 1.498 -1.417
C 1.080 -0.749 -1.191
C -0.884 -1.175 1.293
H 1.532 0.111 1.360
C 1.205 0.897 0.680
H 0.514 -1.114 -2.047
H 0.682 1.653 1.266
H -1.601 0.677 0.444
H 0.947 1.893 -1.826
C -1.001 -0.184 0.135
N -0.667 0.042 3.598
C 0.329 0.357 -0.449
O -2.132 -1.888 -0.891
H 2.029 -0.359 -1.558
N -1.777 -0.744 -1.019
H -0.041 -1.851 1.156
H -1.778 -1.795 1.323
H 1.306 -1.597 -0.543

Structure: CC(C)(C)[C@H](CC#N)N=O

28
C8H17NO2
C -2.103 -0.464 -0.910
H -2.890 1.164 1.134
H -0.057 0.938 -2.118
O 3.389 -1.352 -0.791
C 1.954 -0.781 1.010
H 3.783 -1.892 1.175
C 2.941 -1.799 0.484
C -2.378 1.686 0.326
C -0.765 1.544 -1.554
H -1.443 -1.090 -1.510
H -1.553 1.858 -2.239
H 0.214 -1.620 0.060
O -0.538 0.385 2.854
H -2.936 -0.157 -1.544
C 0.727 -0.656 0.116
H -0.247 2.438 -1.205
H 0.280 1.312 0.902
H 4.018 -1.988 -1.134
H 1.663 -1.072 2.022
H 2.458 -2.777 0.398
H -2.499 -1.065 -0.092
C -0.256 0.404 0.607
C -1.377 0.774 -0.386
N -0.879 -0.163 1.831
H -3.131 2.036 -0.379
H 1.049 -0.405 -0.893
H 2.455 0.186 1.086
H -1.878 2.559 0.750

Structure: CC(C)(C)[C@H](CCCO)N=O

25
C7H15NO2
H 0.087 -0.971 -1.809
H 0.587 -0.508 3.097
H -0.241 1.428 0.060
C 0.195 0.455 -0.185
H 0.016 -2.391 -0.065
C 0.570 -1.889 0.728
N 1.646 0.664 -0.419
H -0.067 2.697 -1.789
O -0.726 2.256 -2.331
C -0.220 0.972 -2.651
O 1.922 1.807 -0.714
C -1.476 -0.596 1.347
C -0.384 -0.031 -1.515
H -1.911 0.391 1.508
H -1.606 -1.175 2.262
H 0.376 1.112 2.428
H 1.817 0.169 2.031
H 0.487 -2.504 1.625
H 0.826 1.040 -2.957
H -2.039 -1.094 0.559
C 0.011 -0.496 1.012
C 0.744 0.108 2.211
H 1.619 -1.844 0.442
H -1.446 -0.224 -1.362
H -0.788 0.624 -3.513

Structure: CC(C)(C)[C@H](CCO)N=O